Conformers, calculated (isolated molecules, atoms numbered as in the SMILES, hydrogens last, machine-learned potential, ±0.1 kcal/mol):

C=CCOC(=O)NCCO:

conformer: shape, ΔE (kcal/mol)
1: C1-C2-C3-O4 116°; C2-C3-O4-C5 -86°; C3-O4-C5-O6 -3°; O4-C5-N7-C8 -173°; C5-N7-C8-C9 -71°; hydrogen bond O10-H···O6 1.88 Å, 0.00
2: C1-C2-C3-O4 124°; C2-C3-O4-C5 177°; C3-O4-C5-O6 3°; O4-C5-N7-C8 -170°; C5-N7-C8-C9 -68°; hydrogen bond O10-H···O6 1.87 Å, 0.00
3: C1-C2-C3-O4 1°; C2-C3-O4-C5 -180°; C3-O4-C5-O6 3°; O4-C5-N7-C8 -171°; C5-N7-C8-C9 -68°; hydrogen bond O10-H···O6 1.88 Å, 0.12
4: C1-C2-C3-O4 -117°; C2-C3-O4-C5 -79°; C3-O4-C5-O6 -1°; O4-C5-N7-C8 -168°; C5-N7-C8-C9 84°, 0.46
5: C1-C2-C3-O4 -126°; C2-C3-O4-C5 -176°; C3-O4-C5-O6 -1°; O4-C5-N7-C8 172°; C5-N7-C8-C9 84°, 0.93

NS(=O)(=O)CSc1[nH]cnc1NC/C=N/c1ccncn1:

1: H22-N1-S2-O3 -4°; N1-S2-C5-S6 -54°; S2-C5-S6-C7 -73°; C5-S6-C7-N8 -84°; N10-C11-N12-C13 40°; hydrogen bond N1-H···N15 2.09 Å, 0.00
2: H22-N1-S2-O3 128°; N1-S2-C5-S6 -177°; S2-C5-S6-C7 89°; C5-S6-C7-N8 -77°; N10-C11-N12-C13 -46°; hydrogen bond N8-H···O3 2.10 Å, 1.25
3: H22-N1-S2-O3 -121°; N1-S2-C5-S6 63°; S2-C5-S6-C7 89°; C5-S6-C7-N8 -78°; N10-C11-N12-C13 -25°; hydrogen bond N8-H···O3 2.11 Å, 1.49
4: H22-N1-S2-O3 14°; N1-S2-C5-S6 78°; S2-C5-S6-C7 -70°; C5-S6-C7-N8 -95°; N10-C11-N12-C13 -33°, 1.99
5: H22-N1-S2-O3 -127°; N1-S2-C5-S6 174°; S2-C5-S6-C7 -89°; C5-S6-C7-N8 81°; N10-C11-N12-C13 27°; hydrogen bond N8-H···O3 2.17 Å, 2.74

NS(=O)(=O)CSc1[nH]cnc1NC/C=N\c1ccncn1:

1: H22-N1-S2-O3 -16°; N1-S2-C5-S6 -60°; S2-C5-S6-C7 -87°; C5-S6-C7-N8 69°; N10-C11-N12-C13 -6°; hydrogen bond N8-H···O4 1.97 Å, 0.00
2: H22-N1-S2-O3 19°; N1-S2-C5-S6 77°; S2-C5-S6-C7 -73°; C5-S6-C7-N8 -96°; N10-C11-N12-C13 -32°; hydrogen bond N12-H···N21 2.11 Å, 1.62
3: H22-N1-S2-O3 -43°; N1-S2-C5-S6 60°; S2-C5-S6-C7 89°; C5-S6-C7-N8 -78°; N10-C11-N12-C13 -14°; hydrogen bond N8-H···O4 2.12 Å; hydrogen bond N12-H···N21 2.29 Å, 1.66
4: H22-N1-S2-O3 120°; N1-S2-C5-S6 -63°; S2-C5-S6-C7 -90°; C5-S6-C7-N8 75°; N10-C11-N12-C13 -28°; hydrogen bond N8-H···O3 2.09 Å; hydrogen bond N12-H···N21 2.29 Å, 2.00
5: H22-N1-S2-O3 -14°; N1-S2-C5-S6 -80°; S2-C5-S6-C7 71°; C5-S6-C7-N8 97°; N10-C11-N12-C13 32°, 4.10